## Enthalpies of homolysis, computed (gas phase, 298.15 K, machine-learned potential, ±0.03 eV)

### O=C1OC(C(F)(F)F)CC1Cc1ccccc1

bond	radicals formed	enthalpy of homolysis (eV)
C-C	O=C1[CH]CC(C(F)(F)F)O1 + [CH2]c1ccccc1	3.212
C-H	O=C1OC(C(F)(F)F)CC1[CH]c1ccccc1 + [H]	3.938
C-H	O=C1OC(C(F)(F)F)C[C]1Cc1ccccc1 + [H]	3.963
C-C	O=C1O[CH]CC1Cc1ccccc1 + F[C](F)F	4.164
C-H	O=C1O[C](C(F)(F)F)CC1Cc1ccccc1 + [H]	4.270
C-H	O=C1OC(C(F)(F)F)[CH]C1Cc1ccccc1 + [H]	4.317
C-C	[CH2]C1CC(C(F)(F)F)OC1=O + [c]1ccccc1	4.535
C-H	O=C1OC(C(F)(F)F)CC1Cc1[c]cccc1 + [H]	4.866
C-H	O=C1OC(C(F)(F)F)CC1Cc1c[c]ccc1 + [H]	4.889
C-H	O=C1OC(C(F)(F)F)CC1Cc1cc[c]cc1 + [H]	4.899
C-F	O=C1OC([C](F)F)CC1Cc1ccccc1 + [F]	5.513

### O=C1OC(C(F)(F)F)CC1O

bond	radicals formed	enthalpy of homolysis (eV)
C-H	O=C1OC(C(F)(F)F)C[C]1O + [H]	3.672
C-O	O=C1[CH]CC(C(F)(F)F)O1 + [OH]	3.871
C-C	O=C1O[CH]CC1O + F[C](F)F	4.144
C-H	O=C1O[C](C(F)(F)F)CC1O + [H]	4.300
C-H	O=C1OC(C(F)(F)F)[CH]C1O + [H]	4.414
O-H	[O]C1CC(C(F)(F)F)OC1=O + [H]	4.740
C-F	O=C1OC([C](F)F)CC1O + [F]	5.502

### O=C1OC(C(F)(F)F)CC1[N+](=O)[O-]

bond	radicals formed	enthalpy of homolysis (eV)
C-N	O=C1[CH]CC(C(F)(F)F)O1 + O=[N+][O-]	2.142
C-C	O=C1O[CH]CC1[N+](=O)[O-] + F[C](F)F	4.131
C-H	O=C1OC(C(F)(F)F)C[C]1[N+](=O)[O-] + [H]	4.213
C-H	O=C1O[C](C(F)(F)F)CC1[N+](=O)[O-] + [H]	4.340
C-H	O=C1OC(C(F)(F)F)[CH]C1[N+](=O)[O-] + [H]	4.369
C-F	O=C1OC([C](F)F)CC1[N+](=O)[O-] + [F]	5.510

### O=C1OC(C(F)(F)F)CC1c1ccccc1

bond	radicals formed	enthalpy of homolysis (eV)
C-H	O=C1OC(C(F)(F)F)C[C]1c1ccccc1 + [H]	3.537
C-C	O=C1O[CH]CC1c1ccccc1 + F[C](F)F	4.151
C-C	O=C1[CH]CC(C(F)(F)F)O1 + [c]1ccccc1	4.201
C-H	O=C1O[C](C(F)(F)F)CC1c1ccccc1 + [H]	4.266
C-H	O=C1OC(C(F)(F)F)[CH]C1c1ccccc1 + [H]	4.332
C-H	O=C1OC(C(F)(F)F)CC1c1[c]cccc1 + [H]	4.866
C-H	O=C1OC(C(F)(F)F)CC1c1c[c]ccc1 + [H]	4.899
C-H	O=C1OC(C(F)(F)F)CC1c1cc[c]cc1 + [H]	4.907
C-F	O=C1OC([C](F)F)CC1c1ccccc1 + [F]	5.510